# Conformers (computed, isolated molecules, atoms numbered as in the SMILES, hydrogens last, from a machine-learned potential, ±0.4 kJ/mol)

## CN(C)/C=C\O

conformer: shape | energy above the lowest (kJ/mol)
1: C1-N2-C4-C5 118°; C4-C5-O6-H15 0° | 0.00
2: C1-N2-C4-C5 -24°; C4-C5-O6-H15 174° | 19.85

## O=C(Cc1cc(O)ccc1CCS)c1ccn[nH]1

1: O1-C2-C3-C4 122°; C2-C3-C4-C5 120°; C5-C6-O7-H22 1°; C9-C10-C11-C12 -82°; C10-C11-C12-S13 -172° | 0.00
2: O1-C2-C3-C4 -4°; C2-C3-C4-C5 -85°; C5-C6-O7-H22 179°; C9-C10-C11-C12 107°; C10-C11-C12-S13 -55° | 4.15
3: O1-C2-C3-C4 -95°; C2-C3-C4-C5 12°; C5-C6-O7-H22 0°; C9-C10-C11-C12 -69°; C10-C11-C12-S13 -60° | 4.33
4: O1-C2-C3-C4 -4°; C2-C3-C4-C5 86°; C5-C6-O7-H22 -2°; C9-C10-C11-C12 -107°; C10-C11-C12-S13 55° | 4.65
5: O1-C2-C3-C4 -145°; C2-C3-C4-C5 -116°; C5-C6-O7-H22 -1°; C9-C10-C11-C12 -97°; C10-C11-C12-S13 66° | 5.16

## C#C[C@]1(C#C[C@@H]2CCNCN2)SC[C@H]2CCN[C@@H]2N1CO

1: C18-N19-C20-O21 -78°; N19-C20-O21-H43 67°; C2 on C3 equatorial; C4 on C3 axial; C15 on C14 equatorial; N17 on C18 equatorial; C20 on N19 equatorial; C5 on C6 equatorial; hydrogen bond O21-H···N17 2.04 Å | 0.00
2: C18-N19-C20-O21 -101°; N19-C20-O21-H43 -56°; C2 on C3 equatorial; C4 on C3 axial; C15 on C14 equatorial; N17 on C18 equatorial; C20 on N19 equatorial; C5 on C6 equatorial | 6.83
3: C18-N19-C20-O21 85°; N19-C20-O21-H43 45°; C2 on C3 equatorial; C4 on C3 axial; C15 on C14 equatorial; N17 on C18 equatorial; C20 on N19 axial; C5 on C6 equatorial; hydrogen bond N17-H···O21 2.17 Å | 8.63
4: C18-N19-C20-O21 -57°; N19-C20-O21-H43 -45° | 21.78

## C[C@H](N)CB(O)O

1: C1-C2-N3-H12 59°; C1-C2-C4-B5 -179°; C2-C4-B5-O6 -28°; C4-B5-O6-H16 -1°; C4-B5-O7-H17 178°; hydrogen bond O6-H···N3 1.89 Å | 0.00
2: C1-C2-N3-H12 -57°; C1-C2-C4-B5 -178°; C2-C4-B5-O6 -28°; C4-B5-O6-H16 -1°; C4-B5-O7-H17 -2°; hydrogen bond O6-H···N3 1.91 Å | 11.36
3: C1-C2-N3-H12 179°; C1-C2-C4-B5 77°; C2-C4-B5-O6 108°; C4-B5-O6-H16 -178°; C4-B5-O7-H17 178° | 36.10
4: C1-C2-N3-H12 -57°; C1-C2-C4-B5 67°; C2-C4-B5-O6 6°; C4-B5-O6-H16 178°; C4-B5-O7-H17 -178°; hydrogen bond N3-H···O6 2.28 Å | 37.38
5: C1-C2-N3-H12 -69°; C1-C2-C4-B5 59°; C2-C4-B5-O6 -152°; C4-B5-O6-H16 -177°; C4-B5-O7-H17 179°; hydrogen bond N3-H···O7 2.29 Å | 38.48

## CC(=O)Nc1cc2ccc(O)cc2o1

1: C1-C2-N4-C5 -179°; C2-N4-C5-C6 -1°; C9-C10-O11-H22 0° | 0.00
2: C1-C2-N4-C5 -179°; C2-N4-C5-C6 0°; C9-C10-O11-H22 -180° | 1.25
3: C1-C2-N4-C5 1°; C2-N4-C5-C6 0°; C9-C10-O11-H22 0° | 10.13
4: C1-C2-N4-C5 0°; C2-N4-C5-C6 0°; C9-C10-O11-H22 179° | 10.87
5: C1-C2-N4-C5 -1°; C2-N4-C5-C6 -179°; C9-C10-O11-H22 0° | 15.41

## O=C(O)CC(=O)CC(F)(F)F

1: O1-C2-O3-H12 0°; O1-C2-C4-C5 6°; C2-C4-C5-O6 -123°; C4-C5-C7-C8 48°; C5-C7-C8-F9 171° | 0.00
2: O1-C2-O3-H12 0°; O1-C2-C4-C5 -17°; C2-C4-C5-O6 -110°; C4-C5-C7-C8 177°; C5-C7-C8-F9 -60° | 6.33
3: O1-C2-O3-H12 0°; O1-C2-C4-C5 -6°; C2-C4-C5-O6 -117°; C4-C5-C7-C8 172°; C5-C7-C8-F9 -59° | 6.33